Effects of one substituent (calculated, isolated molecules, 298.15 K, ±3 kJ/mol):

**Bond dissociation enthalpy**

substituent: molecule; product; bond dissociation enthalpy (kJ/mol)
amino: NCc1cccc(-c2ccc(N)cc2)c1; [CH2]N + Nc1ccc(-c2c[c]ccc2)cc1; 397.6
methylthio: CSCc1cccc(-c2ccc(N)cc2)c1; [CH2]SC + Nc1ccc(-c2c[c]ccc2)cc1; 401.7
H: Cc1cccc(-c2ccc(N)cc2)c1; [CH3] + Nc1ccc(-c2c[c]ccc2)cc1; 430.8
aminomethyl: NCCc1cccc(-c2ccc(N)cc2)c1; [CH2]CN + Nc1ccc(-c2c[c]ccc2)cc1; 434.3
hydroxymethyl: Nc1ccc(-c2cccc(CCO)c2)cc1; Nc1ccc(-c2c[c]ccc2)cc1 + [CH2]CO; 436.1

benzyl: O=CN(CCc1ccccc1)CC1CO1; O=[C]N(CCc1ccccc1)CC1CO1 + [H]; 392.8
methylthio: CSCN(C=O)CC1CO1; CSCN([C]=O)CC1CO1 + [H]; 393.0
cyclopropyl: O=CN(CC1CC1)CC1CO1; O=[C]N(CC1CC1)CC1CO1 + [H]; 395.3
2-thienyl: O=CN(Cc1cccs1)CC1CO1; O=[C]N(Cc1cccs1)CC1CO1 + [H]; 395.3
trifluoromethyl: O=CN(CC1CO1)CC(F)(F)F; O=[C]N(CC1CO1)CC(F)(F)F + [H]; 397.9

**Hydrogenation of the C=O bond with [H][H]**

substituent: molecule; product; reaction enthalpy (kJ/mol)
methylthio: COP(=O)(OC)OCC(=O)CSC; COP(=O)(OC)OCC(O)CSC; -81.8
phenyl: COP(=O)(OC)OCC(=O)Cc1ccccc1; COP(=O)(OC)OCC(O)Cc1ccccc1; -81.2
ethynyl: C#CCC(=O)COP(=O)(OC)OC; C#CCC(O)COP(=O)(OC)OC; -80.3
H: COP(=O)(OC)OCC(C)=O; COP(=O)(OC)OCC(C)O; -80.0
hydroxymethyl: COP(=O)(OC)OCC(=O)CCO; COP(=O)(OC)OCC(O)CCO; -53.7